## Conformers of CC(C)[C@@H]1CC[C@@H]2N[C@@H](CN3CN[C@H]4CCCC[C@H]4C3)[C@H]2C1 (calculated, isolated molecules, atoms numbered as in the SMILES, hydrogens last, ±0.4 kJ/mol)

conformer,shape,ΔE (kJ/mol)
1,C1-C2-C4-C5 50°; N8-C9-C10-N11 58°; C9-C10-N11-C12 -94°,0.00
2,C1-C2-C4-C5 -176°; N8-C9-C10-N11 -56°; C9-C10-N11-C12 172°,6.89
3,C1-C2-C4-C5 51°; N8-C9-C10-N11 -56°; C9-C10-N11-C12 173°,7.72
4,C1-C2-C4-C5 -73°; N8-C9-C10-N11 170°; C9-C10-N11-C12 67°,10.62